# Geometry and vibrations of COC(=O)CC(C)(C)C, C7H14O2 (calculated, gas phase, Å, at the energy minimum)

Harmonic vibrations (cm^-1): 38, 72, 123, 160, 218, 228, 267, 276, 294, 303, 326, 386, 396, 433, 453, 637, 741, 806, 879, 926, 946, 955, 957, 967, 1045, 1061, 1082, 1162, 1185, 1218, 1237, 1275, 1287, 1323, 1367, 1404, 1409, 1434, 1473, 1484, 1486, 1491, 1492, 1496, 1508, 1512, 1515, 1522, 1789, 3024, 3027, 3033, 3060, 3064, 3101, 3102, 3104, 3105, 3110, 3119, 3128, 3144, 3178
Zero-point energy: 127.7 kcal/mol
Entropy at 298.15 K (vibrations below 60 cm^-1 counted as 60): 422.3 J/(mol K)
Rotational constants (GHz): 2.980, 0.986, 0.911

23
C7H14O2
C -0.493 -0.204 0.959
H -1.970 -1.750 0.602
C -0.060 0.251 -1.503
C 1.767 0.791 -2.853
O -0.254 -0.720 -2.191
H 2.522 1.567 -2.899
H 1.588 -0.572 0.438
C -0.895 -1.663 0.766
C 1.006 -0.113 1.238
H 1.245 -0.634 2.166
H 1.326 0.925 1.335
O 0.939 1.123 -1.735
C -1.264 0.381 2.140
H -0.640 -2.239 1.657
H -0.390 -2.107 -0.090
H -1.060 -0.190 3.047
H -0.978 1.418 2.320
H 2.226 -0.184 -2.708
H -2.339 0.350 1.956
H -0.689 1.687 -0.072
H -1.910 0.480 -0.521
C -0.856 0.632 -0.286
H 1.178 0.771 -3.766